**Isomers, calculated (gas phase, 298.15 K)**

C9H12N2OS (±0.02 eV):

isomer: enthalpy above the lowest of these (eV)
CC(=O)NCNc1cccc(S)c1: 0.000
CC(=O)Nc1cccc(NCS)c1: 0.048

C11H20F2N2 (±0.011 eV):

C[C@H]1CCN[C@@H]2NCCC[C@@H](C(F)F)[C@H]21: 0.000
C[C@H]1CCN[C@H]2NCCC[C@H](C(F)F)[C@H]21: 0.088
C[C@H]1CCN[C@H]2NCCC[C@@H](C(F)F)[C@H]21: 0.118
C[C@H]1CCN[C@@H]2NCCC[C@H](C(F)F)[C@H]21: 0.128

C12H12O2 (±0.01 eV):

COc1ccc(/C=C/C=C/C=O)cc1: 0.000
COc1ccc(/C=C/C=C\C=O)cc1: 0.120
COc1ccc(/C=C\C=C\C=O)cc1: 0.125
COc1ccc(/C=C\C=C/C=O)cc1: 0.244

C12H11NO5 (±0.012 eV):

CC(=O)[C@H](O)/C=C/C(=O)c1ccc([N+](=O)[O-])cc1: 0.000
CC(=O)[C@H](O)/C=C\C(=O)c1ccc([N+](=O)[O-])cc1: 0.036

C10H9BrO2 (±0.01 eV):

O=C1O[C@H](c2ccccc2)C[C@H]1Br: 0.000
O=C1O[C@H](c2ccccc2)C[C@@H]1Br: 0.063

C10H15ClN2O2 (±0.011 eV):

CO[C@H]1C[C@]1(Cl)NC(=O)[C@]12CC[C@H]1NC2: 0.000
CO[C@H]1C[C@@]1(Cl)NC(=O)[C@]12CC[C@H]1NC2: 0.031

C6H8O (±0.007 eV):

CC#CC/C=C/O: 0.000
CC#CC/C=C\O: 0.033

C10H18OS (±0.01 eV):

OCC[C@H]1CSC[C@H]2CCC[C@H]12: 0.000
OCC[C@H]1CSC[C@@H]2CCC[C@@H]12: 0.053
OCC[C@H]1CSC[C@H]2CCC[C@@H]12: 0.059
OCC[C@H]1CSC[C@@H]2CCC[C@H]12: 0.071